Calculated electron affinities of radicals (gas phase, 298.15 K, ±0.6 kcal/mol)

radical,anion,electron affinity (kcal/mol)
C=Cc1c[nH]c2cc(C[NH])ccc12,C=Cc1c[nH]c2cc(C[NH-])ccc12,25.4
[CH2]C(=O)Nc1ccc2c(C=C)c[nH]c2c1,C=Cc1c[nH]c2cc(NC([CH2-])=O)ccc12,44.6
C=CC1=C[N]c2cc(C)ccc21,C=Cc1c[n-]c2cc(C)ccc12,55.1
C=CC1=C[N]c2cc(CN)ccc21,C=Cc1c[n-]c2cc(CN)ccc12,58.3
C=Cc1c[nH]c2cc([N]C(C)=O)ccc12,C=Cc1c[nH]c2cc([N-]C(C)=O)ccc12,60.0
C=CC1=C[N]c2cc(NC(C)=O)ccc21,C=Cc1c[n-]c2cc(NC(C)=O)ccc12,61.2
C=CC1=C[N]c2cc(C=O)ccc21,C=Cc1c[n-]c2cc(C=O)ccc12,67.4